## Calculated bonds broken and formed (gas phase, 298.15 K, bond dissociation enthalpies in kJ/mol, ±2 kJ/mol)

COCCCCC1CC1 + chlorine, ClCl -> COCCCl + ClCCC1CC1; broken C-C in COCCCCC1CC1 375.9, Cl-Cl in chlorine, ClCl 242.0; formed C-Cl in COCCCl 354.7, C-Cl in ClCCC1CC1 356.3; ΔH 617.9 - 711.0 = -93.1 kJ/mol

C=CCCC(O)Br + hydrogen sulfide, S -> OC(Br)CCS + ethylene, C=C; broken C-C in C=CCCC(O)Br 421.6, S-H in hydrogen sulfide, S 380.5; formed C-S in OC(Br)CCS 315.7, C-H in ethylene, C=C 462.1; ΔH 802.1 - 777.8 = 24.3 kJ/mol

CSCOC(=O)CF + water, O -> CSCOC(=O)O + fluoromethane, CF; broken C-C in CSCOC(=O)CF 379.3, O-H in water, O 496.4; formed C-O in CSCOC(=O)O 463.8, C-H in fluoromethane, CF 422.7; ΔH 875.7 - 886.5 = -10.8 kJ/mol

Oc1cocc1Br + chloromethane, CCl -> COc1cocc1Br + hydrogen chloride, Cl; broken O-H in Oc1cocc1Br 347.7, C-Cl in chloromethane, CCl 349.7; formed O-C in COc1cocc1Br 253.1, H-Cl in hydrogen chloride, Cl 431.1; ΔH 697.4 - 684.2 = 13.2 kJ/mol